## Calculated conformers (gas phase, atoms numbered as in the SMILES, hydrogens last, from a machine-learned potential, ±0.1 kcal/mol)

### CC(=O)N[C@@H]1CC[C@@H](O)C[C@H]1C(N)=O

conformer,shape,relative energy (kcal/mol)
1,C1-C2-N4-C5 179°; C2-N4-C5-C6 -163°; C7-C8-O9-H25 75°; C10-C11-C12-N13 -169°; C11-C12-N13-H29 -4°; hydrogen bond O9-H···O14 1.88 Å; hydrogen bond N13-H···O3 1.95 Å,0.00
2,C1-C2-N4-C5 173°; C2-N4-C5-C6 -124°; C7-C8-O9-H25 177°; C10-C11-C12-N13 99°; C11-C12-N13-H29 22°; N4 on C5 equatorial; O9 on C8 equatorial; C12 on C11 equatorial; hydrogen bond N13-H···O3 1.97 Å,0.63
3,C1-C2-N4-C5 176°; C2-N4-C5-C6 -125°; C7-C8-O9-H25 66°; C10-C11-C12-N13 98°; C11-C12-N13-H29 178°; N4 on C5 equatorial; O9 on C8 equatorial; C12 on C11 equatorial; hydrogen bond N13-H···O3 1.97 Å,1.34
4,C1-C2-N4-C5 -179°; C2-N4-C5-C6 73°; C7-C8-O9-H25 -59°; C10-C11-C12-N13 -129°; C11-C12-N13-H29 -14°; N4 on C5 equatorial; O9 on C8 equatorial; C12 on C11 equatorial,1.97
5,C1-C2-N4-C5 -173°; C2-N4-C5-C6 -77°; C7-C8-O9-H25 -174°; C10-C11-C12-N13 27°; C11-C12-N13-H29 0°; N4 on C5 equatorial; O9 on C8 equatorial; C12 on C11 equatorial; hydrogen bond N4-H···O14 2.13 Å,2.69

### CC(=O)N[C@@H]1CC[C@H](O)C[C@H]1C(N)=O

conformer,shape,relative energy (kcal/mol)
1,C1-C2-N4-C5 175°; C2-N4-C5-C6 -126°; C7-C8-O9-H25 -177°; C10-C11-C12-N13 101°; C11-C12-N13-H29 21°; N4 on C5 equatorial; O9 on C8 axial; C12 on C11 equatorial; hydrogen bond N13-H···O3 1.94 Å,0.00
2,C1-C2-N4-C5 176°; C2-N4-C5-C6 -124°; C7-C8-O9-H25 65°; C10-C11-C12-N13 98°; C11-C12-N13-H29 178°; N4 on C5 equatorial; O9 on C8 axial; C12 on C11 equatorial; hydrogen bond N13-H···O3 1.98 Å,0.98
3,C1-C2-N4-C5 -180°; C2-N4-C5-C6 -164°; C7-C8-O9-H25 73°; C10-C11-C12-N13 -169°; C11-C12-N13-H29 -178°; hydrogen bond N13-H···O3 1.98 Å,3.09
4,C1-C2-N4-C5 -177°; C2-N4-C5-C6 -92°; C7-C8-O9-H25 60°; C10-C11-C12-N13 62°; C11-C12-N13-H29 18°; N4 on C5 equatorial; O9 on C8 axial; C12 on C11 equatorial,3.77